Bond dissociation enthalpy by substituent, calculated (gas phase, 298.15 K, machine-learned potential, ±0.5 kcal/mol)

substituent	molecule	product	bond dissociation enthalpy (kcal/mol)
benzyl	CC(=O)C(O)Cc1ccccc1	CC(=O)C([O])Cc1ccccc1 + [H]	106.4
4-methylphenyl	CC(=O)C(O)c1ccc(C)cc1	CC(=O)C([O])c1ccc(C)cc1 + [H]	106.6
cyclopropyl	CC(=O)C(O)C1CC1	CC(=O)C([O])C1CC1 + [H]	106.9
methoxymethyl	COCC(O)C(C)=O	COCC([O])C(C)=O + [H]	107.9
methoxycarbonyl	COC(=O)C(O)C(C)=O	COC(=O)C([O])C(C)=O + [H]	108.3
4-nitrophenyl	CC(=O)C(O)c1ccc([N+](=O)[O-])cc1	CC(=O)C([O])c1ccc([N+](=O)[O-])cc1 + [H]	106.9
carboxy	CC(=O)C(O)C(=O)O	CC(=O)C([O])C(=O)O + [H]	111.6
2-furyl	CC(=O)C(O)c1ccco1	CC(=O)C([O])c1ccco1 + [H]	108.2
mercapto	CC(=O)C(O)S	CC(=O)C([O])S + [H]	106.1
fluoromethyl	CC(=O)C(O)CF	CC(=O)C([O])CF + [H]	108.3
isopropyl	CC(=O)C(O)C(C)C	CC(=O)C([O])C(C)C + [H]	107.2
hydroxymethyl	CC(=O)C(O)CO	CC(=O)C([O])CO + [H]	108.3
chloro	CC(=O)C(O)Cl	CC(=O)C([O])Cl + [H]	104.6
cyclobutyl	CC(=O)C(O)C1CCC1	CC(=O)C([O])C1CCC1 + [H]	107.3
difluoromethyl	CC(=O)C(O)C(F)F	CC(=O)C([O])C(F)F + [H]	109.5
H	CC(=O)CO	CC(=O)C[O] + [H]	107.8
amino	CC(=O)C(N)O	CC(=O)C(N)[O] + [H]	105.8
dihydroxyboryl	CC(=O)C(O)B(O)O	CC(=O)C([O])B(O)O + [H]	103.8
methylthio	CSC(O)C(C)=O	CSC([O])C(C)=O + [H]	105.6
4-cyanophenyl	CC(=O)C(O)c1ccc(C#N)cc1	CC(=O)C([O])c1ccc(C#N)cc1 + [H]	106.9
dimethylphosphino	CC(=O)C(O)P(C)C	CC(=O)C([O])P(C)C + [H]	100.5
cyano	CC(=O)C(O)C#N	CC(=O)C([O])C#N + [H]	109.4
formyl	CC(=O)C(O)C=O	CC(=O)C([O])C=O + [H]	109.1
ethynyl	C#CC(O)C(C)=O	C#CC([O])C(C)=O + [H]	108.5
fluoro	CC(=O)C(O)F	CC(=O)C([O])F + [H]	103.5
ethyl	CCC(O)C(C)=O	CCC([O])C(C)=O + [H]	107.3
trifluoromethyl	CC(=O)C(O)C(F)(F)F	CC(=O)C([O])C(F)(F)F + [H]	109.8
tert-butyl	CC(=O)C(O)C(C)(C)C	CC(=O)C([O])C(C)(C)C + [H]	105.8
2-thienyl	CC(=O)C(O)c1cccs1	CC(=O)C([O])c1cccs1 + [H]	106.3
nitro	CC(=O)C(O)[N+](=O)[O-]	CC(=O)C([O])[N+](=O)[O-] + [H]	106.9
chloromethyl	CC(=O)C(O)CCl	CC(=O)C([O])CCl + [H]	108.2
acetoxy	CC(=O)OC(O)C(C)=O	CC(=O)OC([O])C(C)=O + [H]	104.1
4-methoxyphenyl	COc1ccc(C(O)C(C)=O)cc1	COc1ccc(C([O])C(C)=O)cc1 + [H]	106.5
isopropenyl	C=C(C)C(O)C(C)=O	C=C(C)C([O])C(C)=O + [H]	107.4
methyl	CC(=O)C(C)O	CC(=O)C(C)[O] + [H]	106.9
vinyl	C=CC(O)C(C)=O	C=CC([O])C(C)=O + [H]	107.2
propynyl	CC#CC(O)C(C)=O	CC#CC([O])C(C)=O + [H]	108.2
4-pyridyl	CC(=O)C(O)c1ccncc1	CC(=O)C([O])c1ccncc1 + [H]	107.0
phenoxy	CC(=O)C(O)Oc1ccccc1	CC(=O)C([O])Oc1ccccc1 + [H]	105.7
4-fluorophenyl	CC(=O)C(O)c1ccc(F)cc1	CC(=O)C([O])c1ccc(F)cc1 + [H]	106.7